Isomers (computed, gas phase, 298.15 K, from a machine-learned potential, ±0.2 kcal/mol):

C11H21NO2S

isomer,relative enthalpy (kcal/mol)
NS(=O)(=O)[C@@H]1CC[C@@H]2CCCCCC[C@@H]21,4.4
NS(=O)(=O)[C@@H]1CC[C@H]2CCCCCC[C@@H]21,3.7
NS(=O)(=O)[C@@H]1CC[C@H]2CCCCCC[C@H]21,0.9
NS(=O)(=O)[C@@H]1CC[C@@H]2CCCCCC[C@H]21,0.0

C6H9NO3S

isomer,relative enthalpy (kcal/mol)
COC(=O)C[C@@H](C#N)[S@@](C)=O,0.3
COC(=O)C[C@@H](C#N)[S@](C)=O,0.0